# Computed conformers (gas phase, atoms numbered as in the SMILES, hydrogens last, ±0.1 kcal/mol)

## C1C[C@H]2CNNCC[C@@H]2CN1

{"conformer": "1", "shape": "C4 on C3 equatorial; C8 on C9 equatorial", "delta_e_kcal_per_mol": 0.00}
{"conformer": "2", "shape": "C4 on C3 equatorial; C8 on C9 equatorial", "delta_e_kcal_per_mol": 1.76}
{"conformer": "3", "shape": "C4 on C3 equatorial; C8 on C9 equatorial", "delta_e_kcal_per_mol": 4.30}
{"conformer": "4", "shape": "differs in other angles", "delta_e_kcal_per_mol": 7.48}

## CC(=O)Nc1ccc(C(N)=O)o1

{"conformer": "1", "shape": "C1-C2-N4-C5 -179°; C2-N4-C5-C6 0°; C7-C8-C9-N10 -179°; C8-C9-N10-H19 -178°", "delta_e_kcal_per_mol": 0.00}
{"conformer": "2", "shape": "C1-C2-N4-C5 179°; C2-N4-C5-C6 -1°; C7-C8-C9-N10 7°; C8-C9-N10-H19 171°", "delta_e_kcal_per_mol": 1.70}
{"conformer": "3", "shape": "C1-C2-N4-C5 -1°; C2-N4-C5-C6 0°; C7-C8-C9-N10 -180°; C8-C9-N10-H19 2°", "delta_e_kcal_per_mol": 2.25}
{"conformer": "4", "shape": "C1-C2-N4-C5 -1°; C2-N4-C5-C6 -178°; C7-C8-C9-N10 178°; C8-C9-N10-H19 3°", "delta_e_kcal_per_mol": 3.35}

## C[Si](C)(C)/C=C/C=N\C#N

{"conformer": "1", "shape": "C1-Si2-C5-C6 -59°; C5-C6-C7-N8 -180°", "delta_e_kcal_per_mol": 0.00}
{"conformer": "2", "shape": "C1-Si2-C5-C6 -118°; C5-C6-C7-N8 16°", "delta_e_kcal_per_mol": 2.21}

## C[Si](C)(C)/C=C\C=N\C#N

{"conformer": "1", "shape": "C1-Si2-C5-C6 -180°; C5-C6-C7-N8 180°", "delta_e_kcal_per_mol": 0.00}
{"conformer": "2", "shape": "C1-Si2-C5-C6 173°; C5-C6-C7-N8 8°", "delta_e_kcal_per_mol": 1.82}

## C=Cc1cc(CO)oc1N(C)C

{"conformer": "1", "shape": "C1-C2-C3-C4 -1°; C4-C5-C6-O7 -111°; C5-C6-O7-H19 -57°; O8-C9-N10-C11 63°", "delta_e_kcal_per_mol": 0.00}
{"conformer": "2", "shape": "C1-C2-C3-C4 8°; C4-C5-C6-O7 108°; C5-C6-O7-H19 56°; O8-C9-N10-C11 -172°", "delta_e_kcal_per_mol": 1.31}
{"conformer": "3", "shape": "C1-C2-C3-C4 -1°; C4-C5-C6-O7 0°; C5-C6-O7-H19 179°; O8-C9-N10-C11 66°", "delta_e_kcal_per_mol": 1.66}

## C#CS[C@]1(OC)C[C@H]2CCS[C@H]2C1

{"conformer": "1", "shape": "C2-S3-C4-O5 65°; S3-C4-O5-C6 64°", "delta_e_kcal_per_mol": 0.00}
{"conformer": "2", "shape": "C2-S3-C4-O5 -94°; S3-C4-O5-C6 66°", "delta_e_kcal_per_mol": 0.26}
{"conformer": "3", "shape": "C2-S3-C4-O5 94°; S3-C4-O5-C6 -66°", "delta_e_kcal_per_mol": 0.29}
{"conformer": "4", "shape": "C2-S3-C4-O5 -64°; S3-C4-O5-C6 -64°", "delta_e_kcal_per_mol": 0.38}
{"conformer": "5", "shape": "C2-S3-C4-O5 57°; S3-C4-O5-C6 66°", "delta_e_kcal_per_mol": 1.11}